# Isomers (computed, isolated molecules, 298.15 K)

## C13H18N4 (±0.3 kcal/mol)

isomer: relative enthalpy (kcal/mol)
C(=N\[C@]12CCCN[C@H]1NCC2)/c1cccnc1: 0.0
C(=N\[C@]12CCCN[C@@H]1NCC2)/c1cccnc1: 3.0
C(=N/[C@]12CCCN[C@H]1NCC2)/c1cccnc1: 9.6
C(=N/[C@]12CCCN[C@@H]1NCC2)/c1cccnc1: 12.1

## C17H29N4O2P (±0.3 kcal/mol)

C=C[C@H](O)C[C@H]1CO[C@@H]2[C@@H]1C[C@H](Cc1nnn[nH]1)CC[C@@H]2P(C)C: 0.0
C=C[C@H](O)C[C@H]1CO[C@H]2[C@@H]1C[C@@H](Cc1nnn[nH]1)CC[C@@H]2P(C)C: 0.9
C=C[C@H](O)C[C@H]1CO[C@@H]2[C@@H]1C[C@@H](Cc1nnn[nH]1)CC[C@H]2P(C)C: 1.4
C=C[C@H](O)C[C@H]1CO[C@H]2[C@H]1C[C@H](Cc1nnn[nH]1)CC[C@@H]2P(C)C: 2.0

## C13H19N4PS (±0.8 kcal/mol)

CP(C)c1cnc(C(C)(C)C)cc1Cc1nnsn1: 0.0
C[P@](CC(C)(C)C)c1cc(/N=C/c2cnns2)c[nH]1: 20.3

## C9H11Cl (±0.2 kcal/mol)

C#C[C@H]1C=CCC[C@@H]1CCl: 0.0
C#C[C@H]1C=CCC[C@H]1CCl: 0.3